Geometry and vibrations of C#C[C@@H]1NC[C@@H](COc2cnsc2)CCC[C@@H]1N(C)C, C15H23N3OS, computed (isolated molecules, Å, at the energy minimum):

Frequencies (harmonic, cm-1): 19, 24, 45, 71, 82, 96, 105, 113, 160, 191, 216, 229, 249, 258, 268, 296, 302, 320, 333, 354, 382, 392, 407, 436, 444, 498, 501, 516, 535, 578, 602, 622, 643, 644, 661, 683, 704, 750, 759, 775, 801, 806, 838, 876, 884, 889, 897, 912, 946, 962, 986, 1015, 1028, 1043, 1070, 1071, 1078, 1106, 1119, 1142, 1144, 1156, 1170, 1177, 1183, 1214, 1227, 1247, 1250, 1285, 1292, 1307, 1312, 1318, 1337, 1346, 1357, 1368, 1380, 1395, 1402, 1405, 1412, 1418, 1427, 1432, 1442, 1472, 1488, 1491, 1497, 1500, 1501, 1508, 1510, 1517, 1526, 1543, 1591, 2158, 2924, 2930, 2939, 3016, 3017, 3024, 3032, 3045, 3057, 3077, 3082, 3086, 3088, 3091, 3093, 3103, 3115, 3132, 3136, 3210, 3258, 3459, 3567
Zero-point energy: 10.037 eV
Entropy at 298.15 K (vibrations below 60 cm^-1 counted as 60): 599.7 J/(mol K)
Rotational constants (GHz): 0.759, 0.125, 0.119

43
C#C[C@@H]1NC[C@@H](COc2cnsc2)CCC[C@@H]1N(C)C
C -2.0651 -2.8898 2.0968
C -1.2972 -2.5941 1.2146
C -0.3228 -2.2195 0.1742
N 0.8101 -1.4449 0.6949
C 0.5088 -0.2854 1.5393
C 0.8666 1.0536 0.8719
C 2.3599 1.2865 1.0798
O 2.8270 2.5227 0.5479
C 2.5399 3.6269 1.2704
C 2.9097 4.9087 0.7754
N 2.6182 5.9351 1.5435
S 1.8759 5.3978 2.9090
C 1.9300 3.7445 2.4940
C 0.5518 1.1208 -0.6192
C -0.9221 1.0609 -1.0053
C -1.6837 -0.2057 -0.6171
C -1.0065 -1.5272 -1.0223
N -1.9986 -2.4036 -1.6618
C -2.3100 -1.8890 -2.9876
C -1.5721 -3.7869 -1.8037
H -2.7519 -3.1576 2.8611
H 0.1278 -3.1378 -0.1997
H 1.3954 -2.0861 1.2076
H -0.5342 -0.2923 1.8527
H 1.0893 -0.3729 2.4617
H 0.3109 1.8408 1.3910
H 2.9207 0.5184 0.5479
H 2.6206 1.2313 2.1412
H 3.4058 5.0688 -0.1710
H 1.5269 2.9781 3.1326
H 1.0986 0.3135 -1.1101
H 0.9659 2.0536 -1.0044
H -0.9802 1.1765 -2.0916
H -1.4424 1.9229 -0.5793
H -1.8903 -0.2242 0.4515
H -2.6680 -0.1726 -1.0806
H -0.1882 -1.3240 -1.7338
H -1.4392 -1.9394 -3.6607
H -3.1164 -2.4760 -3.4232
H -2.6346 -0.8528 -2.9377
H -2.3227 -4.3170 -2.3871
H -0.6073 -3.8863 -2.3274
H -1.5061 -4.2764 -0.8352